**Bond strengths (computed, isolated molecules, 298.15 K, machine-learned potential, ±0.5 kcal/mol)**

C=CCC(O)CCC:

{"bond": "C-C", "radicals_formed": "[CH]=C + [CH2]C(O)CCC", "bond_dissociation_enthalpy_kcal_per_mol": 102.3}
{"bond": "C-C", "radicals_formed": "[CH2]C=C + CCC[CH]O", "bond_dissociation_enthalpy_kcal_per_mol": 73.5}
{"bond": "C-O", "radicals_formed": "C=CC[CH]CCC + [OH]", "bond_dissociation_enthalpy_kcal_per_mol": 97.3}
{"bond": "C-C", "radicals_formed": "C=CC[CH]O + [CH2]CC", "bond_dissociation_enthalpy_kcal_per_mol": 86.5}
{"bond": "C-C", "radicals_formed": "[CH2]C(O)CC=C + [CH2]C", "bond_dissociation_enthalpy_kcal_per_mol": 89.8}
{"bond": "C-C", "radicals_formed": "[CH2]CC(O)CC=C + [CH3]", "bond_dissociation_enthalpy_kcal_per_mol": 89.5}
{"bond": "C-H", "radicals_formed": "[CH]=CCC(O)CCC + [H]", "bond_dissociation_enthalpy_kcal_per_mol": 111.3}
{"bond": "C-H", "radicals_formed": "C=[C]CC(O)CCC + [H]", "bond_dissociation_enthalpy_kcal_per_mol": 107.8}
{"bond": "C-H", "radicals_formed": "C=C[CH]C(O)CCC + [H]", "bond_dissociation_enthalpy_kcal_per_mol": 87.6}
{"bond": "C-H", "radicals_formed": "C=CC[C](O)CCC + [H]", "bond_dissociation_enthalpy_kcal_per_mol": 94.1}
{"bond": "O-H", "radicals_formed": "C=CCC([O])CCC + [H]", "bond_dissociation_enthalpy_kcal_per_mol": 107.6}
{"bond": "C-H", "radicals_formed": "C=CCC(O)[CH]CC + [H]", "bond_dissociation_enthalpy_kcal_per_mol": 100.3}
{"bond": "C-H", "radicals_formed": "C=CCC(O)C[CH]C + [H]", "bond_dissociation_enthalpy_kcal_per_mol": 98.9}
{"bond": "C-H", "radicals_formed": "[CH2]CCC(O)CC=C + [H]", "bond_dissociation_enthalpy_kcal_per_mol": 101.4}

C=CCC(O)CF:

{"bond": "C-C", "radicals_formed": "[CH]=C + [CH2]C(O)CF", "bond_dissociation_enthalpy_kcal_per_mol": 101.2}
{"bond": "C-C", "radicals_formed": "[CH2]C=C + O[CH]CF", "bond_dissociation_enthalpy_kcal_per_mol": 72.4}
{"bond": "C-O", "radicals_formed": "C=CC[CH]CF + [OH]", "bond_dissociation_enthalpy_kcal_per_mol": 97.2}
{"bond": "C-C", "radicals_formed": "C=CC[CH]O + [CH2]F", "bond_dissociation_enthalpy_kcal_per_mol": 88.4}
{"bond": "C-F", "radicals_formed": "[CH2]C(O)CC=C + [F]", "bond_dissociation_enthalpy_kcal_per_mol": 113.2}
{"bond": "C-H", "radicals_formed": "[CH]=CCC(O)CF + [H]", "bond_dissociation_enthalpy_kcal_per_mol": 111.1}
{"bond": "C-H", "radicals_formed": "C=[C]CC(O)CF + [H]", "bond_dissociation_enthalpy_kcal_per_mol": 108.0}
{"bond": "C-H", "radicals_formed": "C=C[CH]C(O)CF + [H]", "bond_dissociation_enthalpy_kcal_per_mol": 87.8}
{"bond": "C-H", "radicals_formed": "C=CC[C](O)CF + [H]", "bond_dissociation_enthalpy_kcal_per_mol": 94.7}
{"bond": "O-H", "radicals_formed": "C=CCC([O])CF + [H]", "bond_dissociation_enthalpy_kcal_per_mol": 108.2}
{"bond": "C-H", "radicals_formed": "C=CCC(O)[CH]F + [H]", "bond_dissociation_enthalpy_kcal_per_mol": 101.2}

C=CCC(O)CSC:

{"bond": "C-C", "radicals_formed": "[CH]=C + [CH2]C(O)CSC", "bond_dissociation_enthalpy_kcal_per_mol": 101.4}
{"bond": "C-C", "radicals_formed": "[CH2]C=C + CSC[CH]O", "bond_dissociation_enthalpy_kcal_per_mol": 70.9}
{"bond": "C-O", "radicals_formed": "C=CC[CH]CSC + [OH]", "bond_dissociation_enthalpy_kcal_per_mol": 96.3}
{"bond": "C-C", "radicals_formed": "C=CC[CH]O + [CH2]SC", "bond_dissociation_enthalpy_kcal_per_mol": 79.9}
{"bond": "C-S", "radicals_formed": "[CH2]C(O)CC=C + C[S]", "bond_dissociation_enthalpy_kcal_per_mol": 74.8}
{"bond": "C-S", "radicals_formed": "C=CCC(O)C[S] + [CH3]", "bond_dissociation_enthalpy_kcal_per_mol": 73.8}
{"bond": "C-H", "radicals_formed": "[CH]=CCC(O)CSC + [H]", "bond_dissociation_enthalpy_kcal_per_mol": 111.3}
{"bond": "C-H", "radicals_formed": "C=[C]CC(O)CSC + [H]", "bond_dissociation_enthalpy_kcal_per_mol": 107.8}
{"bond": "C-H", "radicals_formed": "C=C[CH]C(O)CSC + [H]", "bond_dissociation_enthalpy_kcal_per_mol": 88.0}
{"bond": "C-H", "radicals_formed": "C=CC[C](O)CSC + [H]", "bond_dissociation_enthalpy_kcal_per_mol": 92.9}
{"bond": "O-H", "radicals_formed": "C=CCC([O])CSC + [H]", "bond_dissociation_enthalpy_kcal_per_mol": 107.1}
{"bond": "C-H", "radicals_formed": "C=CCC(O)[CH]SC + [H]", "bond_dissociation_enthalpy_kcal_per_mol": 94.6}
{"bond": "C-H", "radicals_formed": "[CH2]SCC(O)CC=C + [H]", "bond_dissociation_enthalpy_kcal_per_mol": 93.9}

C=CCC(O)[Si](C)(C)C:

{"bond": "C-C", "radicals_formed": "[CH]=C + [CH2]C(O)[Si](C)(C)C", "bond_dissociation_enthalpy_kcal_per_mol": 99.1}
{"bond": "C-C", "radicals_formed": "[CH2]C=C + C[Si](C)(C)[CH]O", "bond_dissociation_enthalpy_kcal_per_mol": 67.6}
{"bond": "C-O", "radicals_formed": "C=CC[CH][Si](C)(C)C + [OH]", "bond_dissociation_enthalpy_kcal_per_mol": 90.7}
{"bond": "C-Si", "radicals_formed": "C=CC[CH]O + C[Si](C)C", "bond_dissociation_enthalpy_kcal_per_mol": 82.2}
{"bond": "C-Si", "radicals_formed": "C=CCC(O)[Si](C)C + [CH3]", "bond_dissociation_enthalpy_kcal_per_mol": 93.4}
{"bond": "C-H", "radicals_formed": "[CH]=CCC(O)[Si](C)(C)C + [H]", "bond_dissociation_enthalpy_kcal_per_mol": 111.2}
{"bond": "C-H", "radicals_formed": "C=[C]CC(O)[Si](C)(C)C + [H]", "bond_dissociation_enthalpy_kcal_per_mol": 107.8}
{"bond": "C-H", "radicals_formed": "C=C[CH]C(O)[Si](C)(C)C + [H]", "bond_dissociation_enthalpy_kcal_per_mol": 84.4}
{"bond": "C-H", "radicals_formed": "C=CC[C](O)[Si](C)(C)C + [H]", "bond_dissociation_enthalpy_kcal_per_mol": 88.7}
{"bond": "O-H", "radicals_formed": "C=CCC([O])[Si](C)(C)C + [H]", "bond_dissociation_enthalpy_kcal_per_mol": 95.6}
{"bond": "C-H", "radicals_formed": "[CH2][Si](C)(C)C(O)CC=C + [H]", "bond_dissociation_enthalpy_kcal_per_mol": 101.0}

C=CCCC(N)O:

{"bond": "C-C", "radicals_formed": "[CH]=C + [CH2]CC(N)O", "bond_dissociation_enthalpy_kcal_per_mol": 100.7}
{"bond": "C-C", "radicals_formed": "[CH2]C=C + [CH2]C(N)O", "bond_dissociation_enthalpy_kcal_per_mol": 75.9}
{"bond": "C-C", "radicals_formed": "[CH2]CC=C + N[CH]O", "bond_dissociation_enthalpy_kcal_per_mol": 87.2}
{"bond": "C-N", "radicals_formed": "C=CCC[CH]O + [NH2]", "bond_dissociation_enthalpy_kcal_per_mol": 88.2}
{"bond": "C-O", "radicals_formed": "C=CCC[CH]N + [OH]", "bond_dissociation_enthalpy_kcal_per_mol": 94.7}
{"bond": "C-H", "radicals_formed": "[CH]=CCCC(N)O + [H]", "bond_dissociation_enthalpy_kcal_per_mol": 111.7}
{"bond": "C-H", "radicals_formed": "C=[C]CCC(N)O + [H]", "bond_dissociation_enthalpy_kcal_per_mol": 107.9}
{"bond": "C-H", "radicals_formed": "C=C[CH]CC(N)O + [H]", "bond_dissociation_enthalpy_kcal_per_mol": 85.5}
{"bond": "C-H", "radicals_formed": "C=CC[CH]C(N)O + [H]", "bond_dissociation_enthalpy_kcal_per_mol": 100.8}
{"bond": "C-H", "radicals_formed": "C=CCC[C](N)O + [H]", "bond_dissociation_enthalpy_kcal_per_mol": 93.7}
{"bond": "N-H", "radicals_formed": "C=CCCC([NH])O + [H]", "bond_dissociation_enthalpy_kcal_per_mol": 101.8}
{"bond": "O-H", "radicals_formed": "C=CCCC(N)[O] + [H]", "bond_dissociation_enthalpy_kcal_per_mol": 105.7}

C=CCCC(O)O:

{"bond": "C-C", "radicals_formed": "[CH]=C + [CH2]CC(O)O", "bond_dissociation_enthalpy_kcal_per_mol": 100.4}
{"bond": "C-C", "radicals_formed": "[CH2]C=C + [CH2]C(O)O", "bond_dissociation_enthalpy_kcal_per_mol": 76.5}
{"bond": "C-C", "radicals_formed": "[CH2]CC=C + O[CH]O", "bond_dissociation_enthalpy_kcal_per_mol": 91.9}
{"bond": "C-O", "radicals_formed": "C=CCC[CH]O + [OH]", "bond_dissociation_enthalpy_kcal_per_mol": 99.8}
{"bond": "C-H", "radicals_formed": "[CH]=CCCC(O)O + [H]", "bond_dissociation_enthalpy_kcal_per_mol": 111.6}
{"bond": "C-H", "radicals_formed": "C=[C]CCC(O)O + [H]", "bond_dissociation_enthalpy_kcal_per_mol": 107.7}
{"bond": "C-H", "radicals_formed": "C=C[CH]CC(O)O + [H]", "bond_dissociation_enthalpy_kcal_per_mol": 84.8}
{"bond": "C-H", "radicals_formed": "C=CC[CH]C(O)O + [H]", "bond_dissociation_enthalpy_kcal_per_mol": 100.7}
{"bond": "C-H", "radicals_formed": "C=CCC[C](O)O + [H]", "bond_dissociation_enthalpy_kcal_per_mol": 96.6}
{"bond": "O-H", "radicals_formed": "C=CCCC([O])O + [H]", "bond_dissociation_enthalpy_kcal_per_mol": 105.3}

C=CCCC(O)OC:

{"bond": "C-C", "radicals_formed": "[CH]=C + [CH2]CC(O)OC", "bond_dissociation_enthalpy_kcal_per_mol": 100.4}
{"bond": "C-C", "radicals_formed": "[CH2]C=C + [CH2]C(O)OC", "bond_dissociation_enthalpy_kcal_per_mol": 76.5}
{"bond": "C-C", "radicals_formed": "[CH2]CC=C + CO[CH]O", "bond_dissociation_enthalpy_kcal_per_mol": 89.9}
{"bond": "C-O", "radicals_formed": "C=CCC[CH]OC + [OH]", "bond_dissociation_enthalpy_kcal_per_mol": 99.7}
{"bond": "C-O", "radicals_formed": "C=CCC[CH]O + C[O]", "bond_dissociation_enthalpy_kcal_per_mol": 90.5}
{"bond": "C-O", "radicals_formed": "C=CCCC([O])O + [CH3]", "bond_dissociation_enthalpy_kcal_per_mol": 83.2}
{"bond": "C-H", "radicals_formed": "[CH]=CCCC(O)OC + [H]", "bond_dissociation_enthalpy_kcal_per_mol": 111.6}
{"bond": "C-H", "radicals_formed": "C=[C]CCC(O)OC + [H]", "bond_dissociation_enthalpy_kcal_per_mol": 107.7}
{"bond": "C-H", "radicals_formed": "C=C[CH]CC(O)OC + [H]", "bond_dissociation_enthalpy_kcal_per_mol": 85.9}
{"bond": "C-H", "radicals_formed": "C=CC[CH]C(O)OC + [H]", "bond_dissociation_enthalpy_kcal_per_mol": 100.7}
{"bond": "C-H", "radicals_formed": "C=CCC[C](O)OC + [H]", "bond_dissociation_enthalpy_kcal_per_mol": 96.7}
{"bond": "O-H", "radicals_formed": "C=CCCC([O])OC + [H]", "bond_dissociation_enthalpy_kcal_per_mol": 105.4}
{"bond": "C-H", "radicals_formed": "[CH2]OC(O)CCC=C + [H]", "bond_dissociation_enthalpy_kcal_per_mol": 96.9}

C=CCCC(O)[Si](C)(C)C:

{"bond": "C-C", "radicals_formed": "[CH]=C + [CH2]CC(O)[Si](C)(C)C", "bond_dissociation_enthalpy_kcal_per_mol": 99.4}
{"bond": "C-C", "radicals_formed": "[CH2]C=C + [CH2]C(O)[Si](C)(C)C", "bond_dissociation_enthalpy_kcal_per_mol": 71.5}
{"bond": "C-C", "radicals_formed": "[CH2]CC=C + C[Si](C)(C)[CH]O", "bond_dissociation_enthalpy_kcal_per_mol": 80.4}
{"bond": "C-O", "radicals_formed": "C=CCC[CH][Si](C)(C)C + [OH]", "bond_dissociation_enthalpy_kcal_per_mol": 88.7}
{"bond": "C-Si", "radicals_formed": "C=CCC[CH]O + C[Si](C)C", "bond_dissociation_enthalpy_kcal_per_mol": 80.7}
{"bond": "C-Si", "radicals_formed": "C=CCCC(O)[Si](C)C + [CH3]", "bond_dissociation_enthalpy_kcal_per_mol": 92.6}
{"bond": "C-H", "radicals_formed": "[CH]=CCCC(O)[Si](C)(C)C + [H]", "bond_dissociation_enthalpy_kcal_per_mol": 111.1}
{"bond": "C-H", "radicals_formed": "C=[C]CCC(O)[Si](C)(C)C + [H]", "bond_dissociation_enthalpy_kcal_per_mol": 107.0}
{"bond": "C-H", "radicals_formed": "C=C[CH]CC(O)[Si](C)(C)C + [H]", "bond_dissociation_enthalpy_kcal_per_mol": 84.5}
{"bond": "C-H", "radicals_formed": "C=CC[CH]C(O)[Si](C)(C)C + [H]", "bond_dissociation_enthalpy_kcal_per_mol": 96.7}
{"bond": "C-H", "radicals_formed": "C=CCC[C](O)[Si](C)(C)C + [H]", "bond_dissociation_enthalpy_kcal_per_mol": 87.8}
{"bond": "O-H", "radicals_formed": "C=CCCC([O])[Si](C)(C)C + [H]", "bond_dissociation_enthalpy_kcal_per_mol": 93.7}
{"bond": "C-H", "radicals_formed": "[CH2][Si](C)(C)C(O)CCC=C + [H]", "bond_dissociation_enthalpy_kcal_per_mol": 100.2}